## Calculated conformers (isolated molecules, atoms numbered as in the SMILES, hydrogens last, machine-learned potential, ±0.004 eV)

### CSc1scc2c1[C@@H](CN)C[C@@H]2NCNC/C=N\O

conformer	shape	relative energy (eV)
1	C1-S2-C3-S4 88°; C7-C8-C9-N10 177°; C8-C9-N10-H27 -177°; C11-C12-N13-C14 81°; C12-N13-C14-N15 59°; hydrogen bond N13-H···O19 2.29 Å	0.000
2	C1-S2-C3-S4 -109°; C7-C8-C9-N10 53°; C8-C9-N10-H27 -73°; C11-C12-N13-C14 66°; C12-N13-C14-N15 172°	0.055
3	C1-S2-C3-S4 69°; C7-C8-C9-N10 -60°; C8-C9-N10-H27 -54°; C11-C12-N13-C14 170°; C12-N13-C14-N15 -176°	0.082
4	C1-S2-C3-S4 -111°; C7-C8-C9-N10 50°; C8-C9-N10-H27 56°; C11-C12-N13-C14 68°; C12-N13-C14-N15 175°	0.100
5	C1-S2-C3-S4 21°; C7-C8-C9-N10 177°; C8-C9-N10-H27 -174°; C11-C12-N13-C14 72°; C12-N13-C14-N15 75°	0.137

### NC(=O)[C@H]1C=C[C@H]([N+](=O)[O-])C=C1

conformer	shape	relative energy (eV)
1	H13-N1-C2-O3 -173°; N1-C2-C4-C5 -101°; C6-C7-N8-O9 -58°	0.000
2	H13-N1-C2-O3 -4°; N1-C2-C4-C5 86°; C6-C7-N8-O9 -114°	0.045

### C#C[C@@H]1C[C@](/C=C/c2nnno2)([Si](C)(C)C)C[C@@H]2CSCS[C@@H]21

conformer	shape	relative energy (eV)
1	C4-C5-C6-C7 146°; C6-C7-C8-N9 -179°; C4-C5-Si13-C14 -171°	0.000
2	C4-C5-C6-C7 -23°; C6-C7-C8-N9 -180°; C4-C5-Si13-C14 172°	0.008
3	C4-C5-C6-C7 144°; C6-C7-C8-N9 -3°; C4-C5-Si13-C14 -52°	0.013
4	C4-C5-C6-C7 -22°; C6-C7-C8-N9 3°; C4-C5-Si13-C14 172°	0.014

### CCSSCS(C)(=O)=O

conformer	shape	relative energy (eV)
1	C1-C2-S3-S4 57°; C2-S3-S4-C5 89°; S3-S4-C5-S6 -96°; S4-C5-S6-C7 -60°	0.000
2	C1-C2-S3-S4 -55°; C2-S3-S4-C5 -91°; S3-S4-C5-S6 96°; S4-C5-S6-C7 177°	0.046
3	C1-C2-S3-S4 -65°; C2-S3-S4-C5 93°; S3-S4-C5-S6 96°; S4-C5-S6-C7 -58°	0.059
4	C1-C2-S3-S4 -66°; C2-S3-S4-C5 -87°; S3-S4-C5-S6 -95°; S4-C5-S6-C7 57°	0.060
5	C1-C2-S3-S4 -66°; C2-S3-S4-C5 -97°; S3-S4-C5-S6 69°; S4-C5-S6-C7 -91°	0.080